Calculated geometry (gas phase, Å, at the energy minimum)

COC(=O)[C@H]1CC[C@H](F)C1=O, C7H9FO3:

Rotational constants (GHz): 2.337, 0.676, 0.587

20
COC(=O)[C@H]1CC[C@H](F)C1=O
C -2.6079 2.3194 0.5463
O -1.2441 1.8792 0.6133
C -1.0699 0.5828 0.3500
O -1.9662 -0.1891 0.1169
C 0.3890 0.2063 0.3393
C 0.6782 -1.1967 0.8858
C 1.8331 -1.7260 0.0258
C 1.4559 -1.2424 -1.3587
F 2.4946 -1.2182 -2.2510
C 0.8951 0.1562 -1.1130
O 0.8885 1.0602 -1.8998
H -2.5799 3.3803 0.7634
H -3.2097 1.7894 1.2793
H -3.0091 2.1383 -0.4468
H 0.9646 0.9806 0.8460
H 0.9196 -1.1847 1.9451
H -0.2080 -1.8151 0.7454
H 1.9456 -2.8050 0.0820
H 2.7789 -1.2613 0.3102
H 0.6517 -1.8544 -1.7793

COC(=O)[C@H]1CC[C@@H](F)C1=O, C7H9FO3:

Rotational constants (GHz): 2.001, 0.764, 0.659

20
COC(=O)[C@H]1CC[C@@H](F)C1=O
C -1.6456 -0.9645 -2.8102
O -1.5137 -0.0973 -1.6752
C -0.7556 -0.5833 -0.6922
O -0.2596 -1.6818 -0.6930
C -0.5719 0.4356 0.4088
C -0.1482 -0.2075 1.7348
C 1.3859 -0.1784 1.7186
C 1.6799 1.1810 1.1212
F 2.9430 1.3158 0.6100
C 0.6204 1.3351 0.0298
O 0.7261 2.0062 -0.9575
H -2.1065 -1.9028 -2.5148
H -2.2738 -0.4282 -3.5109
H -0.6682 -1.1628 -3.2416
H -1.4697 1.0477 0.4657
H -0.5334 -1.2178 1.8350
H -0.5260 0.3897 2.5649
H 1.8278 -0.3137 2.7017
H 1.7650 -0.9486 1.0466
H 1.5241 1.9756 1.8584

COC(=O)[C@H]1CC[C@H](OC(C)=O)C1=O, C9H12O5:

Rotational constants (GHz): 1.393, 0.377, 0.337

26
COC(=O)[C@H]1CC[C@H](OC(C)=O)C1=O
C 2.1390 1.8376 3.4019
O 1.0413 1.0633 2.8995
C 0.5223 1.5193 1.7569
O 0.8885 2.5219 1.1980
C -0.5490 0.5968 1.2334
C -1.6390 1.2945 0.4128
C -1.9908 0.3048 -0.7068
C -0.6314 -0.2443 -1.0901
O -0.7026 -1.4732 -1.7860
C 0.3609 -1.7549 -2.5830
C 0.2624 -3.1486 -3.1186
O 1.2442 -0.9737 -2.8079
C 0.0700 -0.4148 0.2526
O 0.8994 -1.2424 0.5093
H 2.9483 1.8495 2.6773
H 1.8198 2.8568 3.6008
H 2.4473 1.3435 4.3153
H -0.9510 0.0156 2.0630
H -1.2240 2.2080 -0.0116
H -2.5008 1.5620 1.0186
H -2.5056 0.7748 -1.5402
H -2.6127 -0.5086 -0.3287
H -0.0614 0.4868 -1.6699
H 0.9693 -3.2718 -3.9308
H -0.7505 -3.3604 -3.4502
H 0.5061 -3.8426 -2.3157